Conformers (calculated, gas phase, atoms numbered as in the SMILES, hydrogens last, ±0.1 kcal/mol)

COc1ccc(-c2nccc(SC)n2)cc1

{"conformer": "1", "shape": "C1-O2-C3-C4 179°; C5-C6-C7-N8 -178°; C10-C11-S12-C13 -180°", "delta_e_kcal_per_mol": 0.00}
{"conformer": "2", "shape": "C1-O2-C3-C4 -1°; C5-C6-C7-N8 -179°; C10-C11-S12-C13 -180°", "delta_e_kcal_per_mol": 0.06}

COc1ccc(-c2nccc([Si](C)(C)C)n2)cc1

{"conformer": "1", "shape": "C1-O2-C3-C4 0°; C5-C6-C7-N8 -3°; C10-C11-Si12-C13 -3°", "delta_e_kcal_per_mol": 0.00}
{"conformer": "2", "shape": "C1-O2-C3-C4 180°; C5-C6-C7-N8 -2°; C10-C11-Si12-C13 -123°", "delta_e_kcal_per_mol": 0.04}
{"conformer": "3", "shape": "C1-O2-C3-C4 0°; C5-C6-C7-N8 -180°; C10-C11-Si12-C13 -79°", "delta_e_kcal_per_mol": 0.77}
{"conformer": "4", "shape": "C1-O2-C3-C4 180°; C5-C6-C7-N8 179°; C10-C11-Si12-C13 -180°", "delta_e_kcal_per_mol": 0.86}
{"conformer": "5", "shape": "C1-O2-C3-C4 1°; C5-C6-C7-N8 180°; C10-C11-Si12-C13 -180°", "delta_e_kcal_per_mol": 0.88}

COc1ccnc(C(=O)O)n1

{"conformer": "1", "shape": "C1-O2-C3-C4 180°; N6-C7-C8-O9 180°; C7-C8-O10-H17 0°; hydrogen bond O10-H···N6 1.97 Å", "delta_e_kcal_per_mol": 0.00}
{"conformer": "2", "shape": "C1-O2-C3-C4 -180°; N6-C7-C8-O9 0°; C7-C8-O10-H17 0°; hydrogen bond O10-H···N11 1.97 Å", "delta_e_kcal_per_mol": 2.29}
{"conformer": "3", "shape": "C1-O2-C3-C4 -180°; N6-C7-C8-O9 -180°; C7-C8-O10-H17 180°", "delta_e_kcal_per_mol": 3.33}
{"conformer": "4", "shape": "C1-O2-C3-C4 180°; N6-C7-C8-O9 1°; C7-C8-O10-H17 -180°", "delta_e_kcal_per_mol": 3.82}
{"conformer": "5", "shape": "C1-O2-C3-C4 0°; N6-C7-C8-O9 0°; C7-C8-O10-H17 0°; hydrogen bond O10-H···N11 1.97 Å", "delta_e_kcal_per_mol": 5.20}

COc1ccnc(C(C)C)n1

{"conformer": "1", "shape": "C1-O2-C3-C4 180°; N6-C7-C8-C9 -119°", "delta_e_kcal_per_mol": 0.00}
{"conformer": "2", "shape": "C1-O2-C3-C4 179°; N6-C7-C8-C9 -61°", "delta_e_kcal_per_mol": 0.22}
{"conformer": "3", "shape": "C1-O2-C3-C4 -180°; N6-C7-C8-C9 48°", "delta_e_kcal_per_mol": 0.24}
{"conformer": "4", "shape": "C1-O2-C3-C4 180°; N6-C7-C8-C9 -86°", "delta_e_kcal_per_mol": 0.28}

COc1ccnc(C(F)(F)F)n1

{"conformer": "1", "shape": "C1-O2-C3-C4 180°; N6-C7-C8-F9 158°", "delta_e_kcal_per_mol": 0.00}
{"conformer": "2", "shape": "C1-O2-C3-C4 0°; N6-C7-C8-F9 25°", "delta_e_kcal_per_mol": 4.34}

COc1ccnc(CC(=O)O)n1

{"conformer": "1", "shape": "C1-O2-C3-C4 180°; N6-C7-C8-C9 39°; C7-C8-C9-O10 150°; C8-C9-O11-H20 8°; hydrogen bond O11-H···N6 1.78 Å", "delta_e_kcal_per_mol": 0.00}
{"conformer": "2", "shape": "C1-O2-C3-C4 179°; N6-C7-C8-C9 -98°; C7-C8-C9-O10 1°; C8-C9-O11-H20 -179°", "delta_e_kcal_per_mol": 1.15}
{"conformer": "3", "shape": "C1-O2-C3-C4 179°; N6-C7-C8-C9 -137°; C7-C8-C9-O10 145°; C8-C9-O11-H20 8°; hydrogen bond O11-H···N12 1.80 Å", "delta_e_kcal_per_mol": 1.20}
{"conformer": "4", "shape": "C1-O2-C3-C4 179°; N6-C7-C8-C9 126°; C7-C8-C9-O10 133°; C8-C9-O11-H20 -179°", "delta_e_kcal_per_mol": 1.54}
{"conformer": "5", "shape": "C1-O2-C3-C4 180°; N6-C7-C8-C9 -63°; C7-C8-C9-O10 139°; C8-C9-O11-H20 -179°", "delta_e_kcal_per_mol": 2.01}